Bond lengths and angles (calculated, gas phase, atoms numbered as in the SMILES, hydrogens last):

N#Cc1ccc([C@@H]2C(=O)NC(=O)[C@H]2CCl)cc1:

bond: length (Å)
N1#C2: 1.158
C2-C3: 1.434
C3:C4: 1.394
C4:C5: 1.388
C5:C6: 1.393
C6-C7: 1.501
C7-C8: 1.526
C8=O9: 1.202
C8-N10: 1.386
N10-C11: 1.382
C11=O12: 1.202
C11-C13: 1.523
C13-C14: 1.512
C14-Cl15: 1.785
C6:C16: 1.396
C16:C17: 1.385
C17:C3: 1.397
C13-C7: 1.537

angle: value (degrees)
N1-C2-C3: 179.9
C2-C3-C4: 119.9
C2-C3-C17: 119.9
C4-C3-C17: 120.2
C3-C4-C5: 119.5
C4-C5-C6: 120.8
C5-C6-C7: 119.8
C5-C6-C16: 119.2
C7-C6-C16: 121.0
C6-C7-C8: 114.6
C6-C7-C13: 114.9
C8-C7-C13: 103.9
C7-C8-O9: 127.7
C7-C8-N10: 107.1

N#Cc1ccc([C@@H]2C(=O)NC(=O)[C@@H]2CF)cc1:

bond: length (Å)
N1#C2: 1.158
C2-C3: 1.434
C3:C4: 1.395
C4:C5: 1.387
C5:C6: 1.394
C6-C7: 1.504
C7-C8: 1.525
C8=O9: 1.202
C8-N10: 1.385
N10-C11: 1.380
C11=O12: 1.203
C11-C13: 1.524
C13-C14: 1.515
C14-F15: 1.389
C6:C16: 1.396
C16:C17: 1.386
C17:C3: 1.395
C13-C7: 1.546

angle: value (degrees)
N1-C2-C3: 179.7
C2-C3-C4: 120.1
C2-C3-C17: 119.8
C4-C3-C17: 120.1
C3-C4-C5: 120.0
C4-C5-C6: 120.4
C5-C6-C7: 122.4
C5-C6-C16: 119.1
C7-C6-C16: 118.4
C6-C7-C8: 116.0
C6-C7-C13: 116.6
C8-C7-C13: 103.8
C7-C8-O9: 128.0
C7-C8-N10: 106.7

N#Cc1ccc([C@@H]2C(=O)NC(=O)[C@H]2CF)cc1:

bond: length (Å)
N1#C2: 1.158
C2-C3: 1.435
C3:C4: 1.394
C4:C5: 1.388
C5:C6: 1.393
C6-C7: 1.501
C7-C8: 1.527
C8=O9: 1.201
C8-N10: 1.386
N10-C11: 1.382
C11=O12: 1.202
C11-C13: 1.523
C13-C14: 1.509
C14-F15: 1.387
C6:C16: 1.396
C16:C17: 1.385
C17:C3: 1.397
C13-C7: 1.537

angle: value (degrees)
N1-C2-C3: 179.7
C2-C3-C4: 119.9
C2-C3-C17: 119.9
C4-C3-C17: 120.2
C3-C4-C5: 119.6
C4-C5-C6: 120.8
C5-C6-C7: 120.2
C5-C6-C16: 119.2
C7-C6-C16: 120.6
C6-C7-C8: 114.0
C6-C7-C13: 115.0
C8-C7-C13: 104.0
C7-C8-O9: 127.6
C7-C8-N10: 107.2

N#Cc1ccc([C@@H]2C(=O)NC(=O)[C@@H]2CN)cc1:

bond: length (Å)
N1#C2: 1.158
C2-C3: 1.434
C3:C4: 1.395
C4:C5: 1.386
C5:C6: 1.396
C6-C7: 1.503
C7-C8: 1.521
C8=O9: 1.202
C8-N10: 1.387
N10-C11: 1.379
C11=O12: 1.206
C11-C13: 1.521
C13-C14: 1.529
C14-N15: 1.462
C6:C16: 1.395
C16:C17: 1.387
C17:C3: 1.396
C13-C7: 1.547

angle: value (degrees)
N1-C2-C3: 179.8
C2-C3-C4: 119.9
C2-C3-C17: 120.0
C4-C3-C17: 120.1
C3-C4-C5: 119.4
C4-C5-C6: 121.1
C5-C6-C7: 118.3
C5-C6-C16: 119.0
C7-C6-C16: 122.7
C6-C7-C8: 116.4
C6-C7-C13: 116.9
C8-C7-C13: 104.0
C7-C8-O9: 128.5
C7-C8-N10: 106.4